Computed effects of one substituent (isolated molecules, 298.15 K, ±0.5 kcal/mol):

Bond dissociation enthalpy

substituent: molecule, product, bond dissociation enthalpy (kcal/mol)
isopropyl: CC(C)c1cccc(NCO)c1, CC(C)c1c[c]ccc1 + [NH]CO, 101.0
vinyl: C=Cc1cccc(NCO)c1, C=Cc1c[c]ccc1 + [NH]CO, 101.0
dimethylamino: CN(C)c1cccc(NCO)c1, CN(C)c1c[c]ccc1 + [NH]CO, 101.0
amino: Nc1cccc(NCO)c1, Nc1c[c]ccc1 + [NH]CO, 101.2
mercapto: OCNc1cccc(S)c1, [NH]CO + Sc1c[c]ccc1, 101.2
bromo: OCNc1cccc(Br)c1, [NH]CO + Brc1c[c]ccc1, 101.2
chloro: OCNc1cccc(Cl)c1, [NH]CO + Clc1c[c]ccc1, 101.4
carboxy: O=C(O)c1cccc(NCO)c1, O=C(O)c1c[c]ccc1 + [NH]CO, 101.4
fluoro: OCNc1cccc(F)c1, [NH]CO + Fc1c[c]ccc1, 101.5
formyl: O=Cc1cccc(NCO)c1, O=Cc1c[c]ccc1 + [NH]CO, 101.9
cyano: N#Cc1cccc(NCO)c1, N#Cc1c[c]ccc1 + [NH]CO, 101.9
carbamoyl: NC(=O)c1cccc(NCO)c1, NC(=O)c1c[c]ccc1 + [NH]CO, 102.1

Deprotonation enthalpy

substituent: molecule, product, deprotonation enthalpy (kcal/mol)
methylsulfonyl: CC(=O)CC(=O)N(C)CS(C)(=O)=O, CC(=O)[CH-]C(=O)N(C)CS(C)(=O)=O, 335.4
cyano: CC(=O)CC(=O)N(C)CC#N, CC(=O)[CH-]C(=O)N(C)CC#N, 339.0
acetamido: CC(=O)CC(=O)N(C)CNC(C)=O, CC(=O)[CH-]C(=O)N(C)CNC(C)=O, 341.8
fluoro: CC(=O)CC(=O)N(C)CF, CC(=O)[CH-]C(=O)N(C)CF, 342.3
trifluoromethyl: CC(=O)CC(=O)N(C)CC(F)(F)F, CC(=O)[CH-]C(=O)N(C)CC(F)(F)F, 342.7
acetyl: CC(=O)CC(=O)N(C)CC(C)=O, CC(=O)[CH-]C(=O)N(C)CC(C)=O, 342.9
ethynyl: C#CCN(C)C(=O)CC(C)=O, C#CCN(C)C(=O)[CH-]C(C)=O, 345.8
silyl: CC(=O)CC(=O)N(C)C[SiH3], CC(=O)[CH-]C(=O)N(C)C[SiH3], 346.5
methoxycarbonyl: COC(=O)CN(C)C(=O)CC(C)=O, COC(=O)CN(C)C(=O)[CH-]C(C)=O, 347.5
methoxy: COCN(C)C(=O)CC(C)=O, COCN(C)C(=O)[CH-]C(C)=O, 348.2
cyclopropyl: CC(=O)CC(=O)N(C)CC1CC1, CC(=O)[CH-]C(=O)N(C)CC1CC1, 348.5
H: CC(=O)CC(=O)N(C)C, CC(=O)[CH-]C(=O)N(C)C, 348.9

Hydrogenation of the C#C bond to C=C with [H][H]

substituent: molecule, product, reaction enthalpy (kcal/mol)
carboxymethyl: CN(C)CC#CCC(=O)O, CN(C)CC=CCC(=O)O, -43.8
cyanomethyl: CN(C)CC#CCC#N, CN(C)CC=CCC#N, -43.0
fluoromethyl: CN(C)CC#CCF, CN(C)CC=CCF, -42.5
H: C#CCN(C)C, C=CCN(C)C, -40.9
benzyl: CN(C)CC#CCc1ccccc1, CN(C)CC=CCc1ccccc1, -40.7
aminomethyl: CN(C)CC#CCN, CN(C)CC=CCN, -40.3
ethyl: CCC#CCN(C)C, CCC=CCN(C)C, -39.4
methyl: CC#CCN(C)C, CC=CCN(C)C, -39.3